Heats of reaction (calculated, isolated molecules, 298.15 K, from a machine-learned potential, ±3 kJ/mol)

| reaction | type | reaction enthalpy (kJ/mol) |
| --- | --- | --- |
| NC1CC(CO)OC1=O + ClCl → NC1CC(C(O)Cl)OC1=O + Cl | chlorination of a saturated carbon | -144.2 |
| NC1CC(CO)OC1=O + ClCl → NC1CC(Cl)(CO)OC1=O + Cl | chlorination of a saturated carbon | -136.5 |